# Enthalpies of isomers (calculated, isolated molecules, 298.15 K, ±0.02 eV)

## C10H11ClOS

isomer: ΔH relative to the lowest isomer listed (eV)
O=CC[C@@H](CS)c1ccc(Cl)cc1: 0.171
CS[C@@H](C=O)Cc1ccc(Cl)cc1: 0.190
Clc1ccc(CSC[C@@H]2CO2)cc1: 1.164
O=C1[C@@H](CCl)CC[C@@H]1c1cccs1: 0.045
COCCC(=S)c1ccc(Cl)cc1: 0.894
CSCC(=O)Cc1ccc(Cl)cc1: 0.000
C=CO[C@@H](/C=C/c1cccs1)CCl: 1.546
S=C(CCc1ccccc1)OCCl: 0.379
CS/C=C/OCc1ccc(Cl)cc1: 1.028
C[S@@](=O)c1cccc(/C=C/CCl)c1: 1.143
OCCCC(=S)c1ccc(Cl)cc1: 0.444
C=C[C@@H](CCl)S/C=C/c1ccco1: 1.730

## C15H19BClNO3

CC(=O)OB(O)[C@@H]1CCCC[C@@]1(Cl)/C=N\c1ccccc1: 0.287
CC(=O)OB(O)[C@@H]1CCCC[C@]1(Cl)/C=N\c1ccccc1: 0.311
CC(=O)OB(O)[C@@H]1CCCC[C@]1(Cl)/C=N/c1ccccc1: 0.002
CC(=O)OB(O)[C@@H]1CCCC[C@@]1(Cl)/C=N/c1ccccc1: 0.000

## C5H6FN3S

CSc1nnnc(F)c1C: 1.748
CSc1ncc(N)c(F)n1: 0.000